## Vibrations, calculated (gas phase, harmonic)

### C/C=C\c1cccc(-c2ccc(N)cc2)c1, C15H15N

Frequencies (harmonic, cm-1): 41, 53, 64, 80, 131, 160, 194, 220, 276, 278, 304, 316, 374, 408, 418, 440, 470, 490, 521, 572, 584, 630, 650, 680, 707, 712, 731, 750, 815, 829, 835, 846, 885, 924, 928, 947, 958, 974, 990, 994, 1016, 1031, 1062, 1066, 1093, 1100, 1114, 1147, 1187, 1202, 1205, 1264, 1291, 1308, 1313, 1332, 1344, 1360, 1405, 1444, 1446, 1478, 1496, 1498, 1519, 1562, 1620, 1632, 1650, 1656, 1674, 1697, 3029, 3092, 3125, 3144, 3164, 3170, 3170, 3175, 3185, 3186, 3191, 3194, 3201, 3566, 3669
Zero-point energy: 679.8 kJ/mol
Entropy at 298.15 K (vibrations below 60 cm^-1 counted as 60): 497.8 J/(mol K)
Rotational constants (GHz): 1.033, 0.281, 0.227

### O=C(O)N1CC[C@@]1(Cl)/C=N/O, C5H7ClN2O3

Frequencies (harmonic, cm-1): 48, 78, 90, 128, 142, 181, 203, 309, 335, 365, 399, 419, 424, 503, 538, 621, 684, 708, 784, 808, 858, 950, 962, 973, 1029, 1100, 1145, 1169, 1194, 1228, 1239, 1260, 1277, 1318, 1332, 1445, 1470, 1491, 1528, 1697, 1806, 3074, 3120, 3141, 3162, 3192, 3806, 3840
Zero-point energy: 344.4 kJ/mol
Entropy at 298.15 K (vibrations below 60 cm^-1 counted as 60): 437.5 J/(mol K)
Rotational constants (GHz): 1.289, 0.676, 0.633

### C=CC(C=C)S/C=C\C(C)(C)C, C11H18S

Frequencies (harmonic, cm-1): 20, 42, 70, 78, 94, 124, 164, 222, 248, 259, 261, 281, 282, 296, 313, 372, 376, 402, 419, 511, 537, 591, 651, 688, 703, 709, 787, 823, 918, 936, 939, 943, 949, 954, 960, 964, 992, 1019, 1024, 1055, 1058, 1065, 1195, 1212, 1227, 1247, 1258, 1298, 1307, 1322, 1327, 1383, 1399, 1401, 1430, 1449, 1463, 1485, 1490, 1493, 1508, 1512, 1523, 1643, 1682, 1690, 3024, 3026, 3030, 3050, 3099, 3102, 3103, 3108, 3117, 3120, 3134, 3144, 3150, 3158, 3162, 3164, 3238, 3244
Zero-point energy: 683.2 kJ/mol
Entropy at 298.15 K (vibrations below 60 cm^-1 counted as 60): 507.9 J/(mol K)
Rotational constants (GHz): 1.493, 0.404, 0.377

### COC[C@@H]1C[C@H]1O, C5H10O2

Frequencies (harmonic, cm-1): 82, 94, 136, 235, 286, 305, 341, 388, 459, 518, 825, 842, 903, 949, 992, 1028, 1050, 1102, 1114, 1161, 1181, 1196, 1201, 1231, 1238, 1279, 1310, 1355, 1410, 1453, 1482, 1500, 1512, 1515, 1526, 2969, 2992, 3006, 3047, 3135, 3140, 3152, 3179, 3248, 3834
Zero-point energy: 388.2 kJ/mol
Entropy at 298.15 K (vibrations below 60 cm^-1 counted as 60): 367.0 J/(mol K)
Rotational constants (GHz): 6.268, 1.325, 1.171

### C#C[C@@H]1O[C@H]1COC, C6H8O2

Frequencies (harmonic, cm-1): 66, 89, 137, 153, 215, 269, 348, 388, 448, 535, 585, 645, 678, 782, 917, 950, 990, 1025, 1070, 1135, 1138, 1185, 1188, 1231, 1265, 1311, 1349, 1402, 1476, 1486, 1492, 1504, 1517, 2183, 2998, 3012, 3083, 3096, 3145, 3147, 3151, 3463
Zero-point energy: 336.4 kJ/mol
Entropy at 298.15 K (vibrations below 60 cm^-1 counted as 60): 382.1 J/(mol K)
Rotational constants (GHz): 7.167, 0.958, 0.909

### C#CC[C@@H]1C=C1N(C)C, C8H11N

Frequencies (harmonic, cm-1): 54, 80, 103, 156, 166, 197, 232, 286, 332, 362, 385, 439, 511, 568, 626, 637, 642, 676, 890, 914, 956, 1006, 1038, 1069, 1083, 1094, 1130, 1176, 1203, 1245, 1296, 1312, 1366, 1395, 1448, 1471, 1476, 1492, 1502, 1509, 1526, 1840, 2167, 2991, 2995, 3037, 3044, 3083, 3089, 3092, 3140, 3152, 3301, 3463
Zero-point energy: 439.3 kJ/mol
Entropy at 298.15 K (vibrations below 60 cm^-1 counted as 60): 418.0 J/(mol K)
Rotational constants (GHz): 2.666, 1.106, 0.826